Computed bonds broken and formed (isolated molecules, 298.15 K, bond dissociation enthalpies in kJ/mol, ±2 kJ/mol)

CC(CBr)[N+](=O)[O-] + [H][H] -> O=[NH+][O-] + CCCBr; broken N-C in CC(CBr)[N+](=O)[O-] 236.8, H-H in [H][H] 435.4; formed N-H in O=[NH+][O-] 294.5, C-H in CCCBr 400.2; ΔH 672.2 - 694.7 = -22.5 kJ/mol

COc1nc(C(C)(C)C)c[nH]1 + N -> CN + COc1nc(C(C)C)c[nH]1; broken C-C in COc1nc(C(C)(C)C)c[nH]1 319.3, N-H in N 448.6; formed C-N in CN 352.4, C-H in COc1nc(C(C)C)c[nH]1 358.4; ΔH 767.9 - 710.8 = 57.1 kJ/mol